Electron affinities of radicals (computed, gas phase, 298.15 K, ±0.03 eV)

radical	anion	electron affinity (eV)
[O]Cc1nc(Cc2ccccc2)cs1	[O-]Cc1nc(Cc2ccccc2)cs1	2.513